# Calculated conformers (gas phase, atoms numbered as in the SMILES, hydrogens last, ±0.1 kcal/mol)

## C[C@H](c1cccc2c1CCCC2)n1nc(C=O)c(C(=O)O)n1

conformer: shape, relative energy (kcal/mol)
1: C1-C2-C3-C4 -58°; C1-C2-N13-N14 -148°; N14-C15-C16-O17 -180°; C15-C18-C19-O20 180°; C18-C19-O21-H39 0°; hydrogen bond O21-H···O17 1.72 Å, 0.00
2: C1-C2-C3-C4 -43°; C1-C2-N13-N14 45°; N14-C15-C16-O17 180°; C15-C18-C19-O20 -180°; C18-C19-O21-H39 0°; hydrogen bond O21-H···O17 1.72 Å, 0.17
3: C1-C2-C3-C4 -49°; C1-C2-N13-N14 47°; N14-C15-C16-O17 0°; C15-C18-C19-O20 1°; C18-C19-O21-H39 180°, 2.62
4: C1-C2-C3-C4 -64°; C1-C2-N13-N14 39°; N14-C15-C16-O17 1°; C15-C18-C19-O20 2°; C18-C19-O21-H39 -180°, 2.64
5: C1-C2-C3-C4 -68°; C1-C2-N13-N14 36°; N14-C15-C16-O17 0°; C15-C18-C19-O20 1°; C18-C19-O21-H39 -180°, 2.73

## CSCC#Cc1cccs1

1: C1-S2-C3-C4 60°, 0.00
2: C1-S2-C3-C4 -60°, 0.03
3: C1-S2-C3-C4 178°, 1.45

## Cc1cc(C(F)(F)F)cc(O)c1P(C)C

1: C3-C4-C5-F6 -153°; C9-C10-O11-H21 177°; C10-C12-P13-C14 138°, 0.00
2: C3-C4-C5-F6 -1°; C9-C10-O11-H21 176°; C10-C12-P13-C14 -115°, 0.11
3: C3-C4-C5-F6 -173°; C9-C10-O11-H21 0°; C10-C12-P13-C14 52°, 1.24
4: C3-C4-C5-F6 -119°; C9-C10-O11-H21 0°; C10-C12-P13-C14 -52°, 1.29